## Conformers (calculated, gas phase, atoms numbered as in the SMILES, hydrogens last, from a machine-learned potential, ±0.1 kcal/mol)

### FC1CCSCC1

conformer,shape,energy above the lowest (kcal/mol)
1,F1 on C2 axial,0.00
2,differs in other angles,4.77
3,differs in other angles,5.99

### F[C@H]1CCc2cncnc21

conformer,shape,energy above the lowest (kcal/mol)
1,differs in other angles,0.00
2,differs in other angles,0.88

### F[C@H]1CN([C@H](OC(F)(F)F)[C@H]2CCOCN2)C[C@@H]2SCCC[C@@H]2O1

conformer,shape,energy above the lowest (kcal/mol)
1,C3-N4-C5-O6 -90°; N4-C5-O6-C7 99°; C5-O6-C7-F8 62°; N4-C5-C11-C12 -174°,0.00
2,C3-N4-C5-O6 61°; N4-C5-O6-C7 101°; C5-O6-C7-F8 59°; N4-C5-C11-C12 -160°,1.87
3,C3-N4-C5-O6 -90°; N4-C5-O6-C7 100°; C5-O6-C7-F8 64°; N4-C5-C11-C12 71°,2.26
4,C3-N4-C5-O6 59°; N4-C5-O6-C7 90°; C5-O6-C7-F8 -54°; N4-C5-C11-C12 71°,4.71

### F[C@H]1CN([C@H](OC(F)(F)F)[C@@H]2CCOCN2)C[C@H]2SCCC[C@H]2O1

conformer,shape,energy above the lowest (kcal/mol)
1,C3-N4-C5-O6 54°; N4-C5-O6-C7 103°; C5-O6-C7-F8 179°; N4-C5-C11-C12 -52°,0.00
2,C3-N4-C5-O6 -144°; N4-C5-O6-C7 61°; C5-O6-C7-F8 -86°; N4-C5-C11-C12 -56°,1.43
3,C3-N4-C5-O6 41°; N4-C5-O6-C7 94°; C5-O6-C7-F8 -60°; N4-C5-C11-C12 -168°,2.04
4,C3-N4-C5-O6 -102°; N4-C5-O6-C7 75°; C5-O6-C7-F8 171°; N4-C5-C11-C12 -58°,2.09
5,C3-N4-C5-O6 59°; N4-C5-O6-C7 83°; C5-O6-C7-F8 174°; N4-C5-C11-C12 -56°,5.11

### F[C@H]1CN[C@H](C(F)(F)F)[C@H]2CC[C@@H]21

conformer,shape,energy above the lowest (kcal/mol)
1,N4-C5-C6-F7 176°; F1 on C2 equatorial; C6 on C5 equatorial; C11 on C10 equatorial; C12 on C13 equatorial,0.00
2,N4-C5-C6-F7 -178°,1.69

### F[C@H]1CN[C@H](C(F)(F)F)[C@@H]2CC[C@H]21

conformer,shape,energy above the lowest (kcal/mol)
1,N4-C5-C6-F7 -61°; F1 on C2 axial; C6 on C5 axial; C11 on C10 equatorial; C12 on C13 equatorial,0.00
2,N4-C5-C6-F7 175°,1.41
3,N4-C5-C6-F7 177°,3.34